# Reaction thermochemistry, calculated (gas phase, 298.15 K, machine-learned potential, ±3 kJ/mol)

reaction	heat of reaction (kJ/mol)
C#CC1CCC(C(F)F)CC1CN + chlorine (ClCl) -> C#CC1(Cl)CCC(C(F)F)CC1CN + hydrogen chloride (Cl)	-117
C#CC1CCC(C(F)F)CC1CN + hydrogen ([H][H]) -> C=CC1CCC(C(F)F)CC1CN	-163
C#CC1CCC(C(F)F)CC1CN + methane (C) -> acetylene (C#C) + CC1CCC(C(F)F)CC1CN	34
C#CC1CCC(C(F)F)CC1CN + chlorine (ClCl) -> C#CC1CCC(C(F)F)CC1C(N)Cl + hydrogen chloride (Cl)	-148
ON=COc1nnn[nH]1 + hydrogen ([H][H]) -> ONCOc1nnn[nH]1	-88
CSCCCCCC(C)C + methane (C) -> propane (CCC) + CCCCCCSC	17
CSCCCCCC(C)C + hydrogen peroxide (OO) -> CC(C)CCCCCS(C)=O + water (O)	-222
CSCCCCCC(C)C + chlorine (ClCl) -> CSCCCCC(Cl)C(C)C + hydrogen chloride (Cl)	-134
CSCCCCCC(C)C + chlorine (ClCl) -> CSCCCC(Cl)CC(C)C + hydrogen chloride (Cl)	-134